Heats of reaction (calculated, gas phase, 298.15 K, from a machine-learned potential, ±0.7 kcal/mol)

reaction: heat of reaction (kcal/mol) | Gibbs energy of reaction (kcal/mol) | log10 K
C(C=CC1CC1)=CC1CCC1 + hydrogen chloride, Cl -> ClC(CC=CC1CCC1)C1CC1: -10.2 | 1.1 | -0.8
C(C=CC1CC1)=CC1CCC1 + 1,3-butadiene, C=CC=C -> C1=CCC(C2CCC2)C(C=CC2CC2)C1: -36.0 | -20.8 | 15.2
C(C=CC1CC1)=CC1CCC1 + bromine, BrBr -> BrC(C=CC1CCC1)C(Br)C1CC1: -24.2 | -12.0 | 8.8
C(C=CC1CC1)=CC1CCC1 + ethylene, C=C -> C1=CC(C2CC2)CCC1C1CCC1: -38.8 | -24.2 | 17.8
C(C=CC1CC1)=CC1CCC1 + hydrogen bromide, Br -> BrC(C=CC1CC1)CC1CCC1: -13.2 | -2.3 | 1.7
C(C=CC1CC1)=CC1CCC1 + water, O -> OC(C=CC1CC1)CC1CCC1: -4.9 | 6.6 | -4.9
C(C=CC1CC1)=CC1CCC1 + hydrogen, [H][H] -> CCCCC=CC=CC1CC1: -33.3 | -26.3 | 19.3
C(C=CC1CC1)=CC1CCC1 + hydrogen, [H][H] -> C(=CC1CC1)CCC1CCC1: -23.5 | -14.6 | 10.7